Vibrations (computed, isolated molecules, harmonic):

FC(F)c1ccccc1CS[C@H]1CCc2nnccc2C1, C16H16F2N2S:

Vibrational wavenumbers, cm⁻¹: 17, 27, 36, 49, 68, 99, 120, 131, 142, 191, 224, 235, 271, 301, 308, 325, 353, 365, 407, 437, 464, 469, 475, 534, 544, 561, 588, 591, 616, 658, 704, 743, 755, 758, 782, 795, 833, 845, 866, 867, 888, 908, 911, 925, 956, 977, 991, 1008, 1021, 1064, 1066, 1079, 1081, 1092, 1125, 1134, 1144, 1162, 1174, 1179, 1184, 1214, 1216, 1222, 1252, 1260, 1265, 1275, 1296, 1317, 1322, 1334, 1346, 1379, 1386, 1400, 1414, 1417, 1467, 1480, 1484, 1485, 1492, 1500, 1531, 1597, 1626, 1631, 1656, 3018, 3030, 3034, 3045, 3072, 3084, 3093, 3104, 3111, 3130, 3170, 3180, 3192, 3200, 3206, 3221
Zero-point energy: 770 kJ/mol
Entropy at 298.15 K (vibrations below 60 cm^-1 counted as 60): 576.5 J/(mol K)
Rotational constants (GHz): 0.536, 0.146, 0.139

COC(=O)COc1ccc[nH]1, C7H9NO3:

Vibrational wavenumbers, cm⁻¹: 32, 62, 110, 146, 154, 180, 197, 304, 359, 418, 506, 572, 586, 638, 657, 691, 710, 730, 801, 870, 893, 909, 976, 1023, 1039, 1056, 1095, 1130, 1145, 1186, 1219, 1257, 1279, 1284, 1314, 1413, 1442, 1466, 1480, 1482, 1498, 1508, 1517, 1627, 1803, 3047, 3070, 3120, 3154, 3187, 3253, 3267, 3279, 3642
Zero-point energy: 417 kJ/mol
Entropy at 298.15 K (vibrations below 60 cm^-1 counted as 60): 424.0 J/(mol K)
Rotational constants (GHz): 2.861, 0.603, 0.543

CSc1ccc(CN)o1, C6H9NOS:

Vibrational wavenumbers, cm⁻¹: 41, 74, 108, 128, 157, 220, 286, 301, 379, 423, 486, 635, 649, 722, 735, 806, 861, 880, 908, 954, 976, 982, 997, 1027, 1105, 1138, 1164, 1221, 1262, 1351, 1364, 1380, 1407, 1474, 1484, 1492, 1546, 1635, 1670, 3054, 3057, 3109, 3152, 3156, 3256, 3271, 3500, 3584
Zero-point energy: 380 kJ/mol
Entropy at 298.15 K (vibrations below 60 cm^-1 counted as 60): 411.0 J/(mol K)
Rotational constants (GHz): 2.836, 0.790, 0.692